Length of the C=O bond by substituent (computed, isolated molecules):

| substituent | molecule | length of the C=O bond (Å) |
| --- | --- | --- |
| nitro | CC#CNC(=O)N[N+](=O)[O-] | 1.203 |
| methoxy | CC#CNC(=O)NOC | 1.206 |
| 4-pyridyl | CC#CNC(=O)Nc1ccncc1 | 1.211 |
| cyclobutyl | CC#CNC(=O)NC1CCC1 | 1.215 |
| propargyl | C#CCNC(=O)NC#CC | 1.216 |

| substituent | molecule | length of the C=O bond (Å) |
| --- | --- | --- |
| acetyl | COC(=O)NC(=O)NC(C)=O | 1.209 |
| fluoromethyl | COC(=O)NC(=O)NCF | 1.209 |
| H | COC(=O)NC(N)=O | 1.212 |
| 2-thienyl | COC(=O)NC(=O)Nc1cccs1 | 1.213 |
| dimethylamino | COC(=O)NC(=O)NN(C)C | 1.215 |

| substituent | molecule | length of the C=O bond (Å) |
| --- | --- | --- |
| chloro | COC(=O)CNC(=O)NCCl | 1.215 |
| nitro | COC(=O)CNC(=O)NC[N+](=O)[O-] | 1.215 |
| mercapto | COC(=O)CNC(=O)NCS | 1.217 |
| hydroxymethyl | COC(=O)CNC(=O)NCCO | 1.217 |
| acetoxy | COC(=O)CNC(=O)NCOC(C)=O | 1.217 |